Vibrations (computed, gas phase, harmonic):

**CC[C@H]1C[C@H](NC(=O)[C@H]2c3nc(C)nnc3[C@@H](B(O)O)[C@H]2C)CO1, C15H23BN4O4**

Frequencies (harmonic, cm-1): 12, 24, 32, 49, 59, 74, 83, 91, 103, 107, 118, 128, 147, 178, 185, 210, 226, 240, 244, 268, 296, 309, 340, 344, 388, 398, 410, 416, 444, 458, 469, 512, 537, 568, 586, 598, 625, 636, 658, 671, 723, 752, 776, 785, 788, 795, 809, 841, 861, 862, 887, 908, 925, 942, 958, 969, 976, 994, 1020, 1030, 1033, 1049, 1058, 1068, 1072, 1074, 1090, 1105, 1120, 1136, 1147, 1167, 1174, 1189, 1206, 1213, 1222, 1255, 1259, 1264, 1275, 1293, 1309, 1311, 1318, 1332, 1338, 1365, 1368, 1383, 1386, 1393, 1395, 1416, 1417, 1426, 1429, 1443, 1449, 1485, 1488, 1490, 1499, 1499, 1510, 1516, 1525, 1527, 1590, 1597, 1627, 1733, 2959, 2981, 3006, 3024, 3031, 3035, 3044, 3054, 3056, 3085, 3106, 3109, 3111, 3114, 3119, 3122, 3122, 3126, 3140, 3171, 3522, 3656, 3847
Zero-point energy: 1025.3 kJ/mol
Entropy at 298.15 K (vibrations below 60 cm^-1 counted as 60): 677.4 J/(mol K)
Rotational constants (GHz): 0.421, 0.138, 0.110

**CC[C@H]1C[C@@H](NC(=O)[C@H]2c3nc(C)nnc3[C@H](B(O)O)[C@H]2C)CO1, C15H23BN4O4**

Frequencies (harmonic, cm-1): 7, 15, 24, 42, 54, 56, 79, 84, 100, 111, 130, 142, 162, 184, 191, 213, 217, 233, 256, 268, 282, 309, 339, 353, 393, 409, 415, 420, 433, 448, 460, 472, 513, 529, 556, 586, 618, 637, 649, 668, 728, 765, 767, 780, 791, 797, 822, 837, 847, 877, 896, 920, 923, 947, 965, 977, 983, 989, 1016, 1018, 1038, 1046, 1063, 1068, 1081, 1083, 1105, 1115, 1127, 1138, 1156, 1169, 1177, 1190, 1197, 1219, 1240, 1242, 1255, 1262, 1285, 1295, 1301, 1307, 1319, 1334, 1360, 1362, 1369, 1382, 1389, 1393, 1401, 1416, 1420, 1421, 1422, 1441, 1444, 1486, 1489, 1494, 1501, 1503, 1510, 1511, 1517, 1518, 1544, 1591, 1626, 1731, 2972, 2998, 3002, 3032, 3038, 3038, 3040, 3057, 3059, 3081, 3086, 3112, 3112, 3118, 3123, 3126, 3131, 3134, 3138, 3170, 3635, 3648, 3846
Zero-point energy: 1025.5 kJ/mol
Entropy at 298.15 K (vibrations below 60 cm^-1 counted as 60): 680.0 J/(mol K)
Rotational constants (GHz): 0.407, 0.121, 0.100

**CC[C@H]1C[C@H](NO)C[C@H](Nc2cnncn2)C1, C11H19N5O**

Frequencies (harmonic, cm-1): 33, 41, 47, 60, 101, 121, 146, 154, 176, 233, 253, 263, 288, 318, 340, 351, 369, 396, 404, 416, 454, 488, 533, 563, 614, 633, 686, 703, 784, 795, 809, 857, 874, 882, 899, 907, 929, 940, 975, 991, 993, 1028, 1038, 1046, 1049, 1071, 1084, 1092, 1120, 1144, 1172, 1177, 1194, 1210, 1265, 1276, 1280, 1300, 1308, 1312, 1324, 1337, 1346, 1353, 1369, 1379, 1388, 1392, 1409, 1412, 1419, 1423, 1461, 1485, 1493, 1495, 1501, 1508, 1511, 1521, 1550, 1589, 1625, 3014, 3022, 3024, 3027, 3035, 3037, 3047, 3065, 3070, 3082, 3090, 3097, 3111, 3118, 3165, 3194, 3469, 3633, 3841
Zero-point energy: 815.9 kJ/mol
Entropy at 298.15 K (vibrations below 60 cm^-1 counted as 60): 541.3 J/(mol K)
Rotational constants (GHz): 0.812, 0.238, 0.195

**CC[C@H]1C[C@H](O)CCS1, C7H14OS**

Frequencies (harmonic, cm-1): 82, 119, 127, 214, 252, 256, 269, 325, 336, 355, 412, 462, 496, 624, 653, 707, 800, 808, 853, 916, 941, 1003, 1030, 1035, 1058, 1088, 1096, 1114, 1142, 1170, 1215, 1242, 1261, 1283, 1305, 1322, 1335, 1344, 1380, 1391, 1406, 1415, 1434, 1474, 1478, 1492, 1495, 1504, 1516, 3019, 3023, 3025, 3038, 3044, 3045, 3053, 3072, 3075, 3085, 3109, 3112, 3126, 3817
Zero-point energy: 536.4 kJ/mol
Entropy at 298.15 K (vibrations below 60 cm^-1 counted as 60): 403.3 J/(mol K)
Rotational constants (GHz): 2.020, 1.025, 0.809

**CC[C@H]1C[C@H](OC(F)(F)F)[C@H]([Si](C)(C)CC[Si](C)(C)C)N1C, C15H32F3NOSi2**

Frequencies (harmonic, cm-1): 12, 19, 30, 32, 42, 53, 71, 82, 85, 102, 115, 119, 134, 140, 146, 160, 161, 163, 169, 175, 178, 187, 194, 208, 210, 224, 231, 234, 254, 271, 291, 303, 308, 333, 358, 385, 428, 447, 487, 531, 586, 606, 608, 618, 632, 640, 663, 674, 682, 687, 697, 706, 707, 711, 731, 763, 768, 779, 788, 799, 824, 841, 852, 861, 864, 876, 882, 887, 912, 938, 962, 971, 1014, 1016, 1035, 1056, 1071, 1089, 1140, 1142, 1153, 1156, 1176, 1184, 1192, 1230, 1231, 1259, 1276, 1280, 1280, 1286, 1287, 1290, 1294, 1298, 1310, 1316, 1319, 1338, 1363, 1380, 1414, 1419, 1426, 1445, 1452, 1455, 1458, 1460, 1461, 1461, 1465, 1469, 1472, 1472, 1477, 1478, 1484, 1496, 1507, 1509, 1512, 1517, 2945, 2996, 3006, 3007, 3020, 3023, 3024, 3025, 3027, 3028, 3034, 3037, 3040, 3047, 3058, 3077, 3080, 3101, 3102, 3106, 3107, 3107, 3108, 3109, 3110, 3114, 3115, 3120, 3124, 3127, 3128, 3136
Zero-point energy: 1193.5 kJ/mol
Entropy at 298.15 K (vibrations below 60 cm^-1 counted as 60): 788.3 J/(mol K)
Rotational constants (GHz): 0.336, 0.127, 0.105